A relaxed molecule, calculated positions (Å). Atoms in the order of the SMILES, hydrogens last

**CC#C/C=C(\C)O**

atom	x (Å)	y (Å)	z (Å)
C1	-2.44	0.78	1.90
C2	-1.42	0.07	1.14
C3	-0.57	-0.51	0.50
C4	0.42	-1.22	-0.24
C5	1.33	-0.62	-1.02
C6	1.47	0.84	-1.24
O7	2.27	-1.32	-1.72
H8	-2.02	1.67	2.38
H9	-2.85	0.14	2.68
H10	-3.26	1.10	1.26
H11	0.42	-2.30	-0.16
H12	2.46	1.17	-0.94
H13	0.71	1.39	-0.68
H14	1.36	1.07	-2.30
H15	2.14	-2.26	-1.55